Calculated enthalpies of homolysis (isolated molecules, 298.15 K, some bonds left out, ±0.019 eV):

O=C=C(S)C[N+](=O)[O-]:

bond  radicals formed                                enthalpy of homolysis (eV)
C-S   O=C=[C]C[N+](=O)[O-] + sulfanyl radical, [SH]  3.359
C-C   O=C=[C]S + [CH2][N+](=O)[O-]                   3.462
S-H   O=C=C([S])C[N+](=O)[O-] + hydrogen atom, [H]   3.200
C-N   [CH2]C(S)=C=O + O=[N+][O-]                     2.192

O=C=CCBr:

bond  radicals formed                   enthalpy of homolysis (eV)
C-C   [CH]=C=O + [CH2]Br                3.977
C-Br  [CH2]C=C=O + bromine atom, [Br]   2.565
C-H   O=C=[C]CBr + hydrogen atom, [H]   4.459
C-H   O=C=C[CH]Br + hydrogen atom, [H]  3.895

O=C=CCC(F)F:

bond  radicals formed                      enthalpy of homolysis (eV)
C-C   [CH]=C=O + [CH2]C(F)F                4.086
C-C   [CH2]C=C=O + F[CH]F                  3.655
C-F   O=C=CC[CH]F + fluorine atom, [F]     5.280
C-H   O=C=[C]CC(F)F + hydrogen atom, [H]   4.447
C-H   O=C=C[CH]C(F)F + hydrogen atom, [H]  3.905
C-H   O=C=CC[C](F)F + hydrogen atom, [H]   4.418

O=C=CCC1CC1:

bond  radicals formed                      enthalpy of homolysis (eV)
C-C   [CH]=C=O + [CH2]C1CC1                3.873
C-C   [CH2]C=C=O + [CH]1CC1                3.783
C-H   O=C=[C]CC1CC1 + hydrogen atom, [H]   4.398
C-H   O=C=C[CH]C1CC1 + hydrogen atom, [H]  3.812
C-H   O=C=CC[C]1CC1 + hydrogen atom, [H]   4.622
C-H   O=C=CCC1[CH]C1 + hydrogen atom, [H]  4.727

O=C=CCC1CO1:

bond  radicals formed                      enthalpy of homolysis (eV)
C-C   [CH]=C=O + [CH2]C1CO1                3.902
C-C   [CH2]C=C=O + [CH]1CO1                3.683
C-H   O=C=[C]CC1CO1 + hydrogen atom, [H]   4.416
C-H   O=C=C[CH]C1CO1 + hydrogen atom, [H]  3.780
C-H   O=C=CC[C]1CO1 + hydrogen atom, [H]   4.441
C-H   O=C=CCC1[CH]O1 + hydrogen atom, [H]  4.518

O=C=CCCC(=O)O:

bond  radicals formed                        enthalpy of homolysis (eV)
C-C   [CH]=C=O + [CH2]CC(=O)O                4.012
C-C   [CH2]C=C=O + [CH2]C(=O)O               3.262
C-C   [CH2]CC=C=O + O=[C]O                   4.070
C-O   O=[C]CCC=C=O + hydroxyl radical, [OH]  4.766
C-H   O=C=[C]CCC(=O)O + hydrogen atom, [H]   4.425
C-H   O=C=C[CH]CC(=O)O + hydrogen atom, [H]  3.884
C-H   O=C=CC[CH]C(=O)O + hydrogen atom, [H]  4.129
O-H   [O]C(=O)CCC=C=O + hydrogen atom, [H]   4.785

O=C=CCCCO:

bond  radicals formed                        enthalpy of homolysis (eV)
C-C   [CH]=C=O + [CH2]CCO                    3.995
C-C   [CH2]C=C=O + [CH2]CO                   3.391
C-C   [CH2]CC=C=O + [CH2]O                   3.764
C-O   [CH2]CCC=C=O + hydroxyl radical, [OH]  4.083
C-H   O=C=[C]CCCO + hydrogen atom, [H]       4.343
C-H   O=C=C[CH]CCO + hydrogen atom, [H]      3.847
C-H   O=C=CC[CH]CO + hydrogen atom, [H]      4.328
C-H   O=C=CCC[CH]O + hydrogen atom, [H]      4.105
O-H   [O]CCCC=C=O + hydrogen atom, [H]       4.534

O=C=CCCF:

bond  radicals formed                   enthalpy of homolysis (eV)
C-C   [CH]=C=O + [CH2]CF                4.025
C-C   [CH2]C=C=O + [CH2]F               3.494
C-F   [CH2]CC=C=O + fluorine atom, [F]  4.914
C-H   O=C=[C]CCF + hydrogen atom, [H]   4.413
C-H   O=C=C[CH]CF + hydrogen atom, [H]  3.869
C-H   O=C=CC[CH]F + hydrogen atom, [H]  4.337